## Heats of reaction, computed (isolated molecules, 298.15 K, ±0.7 kcal/mol)

reaction	ΔH (kcal/mol)
N#CCNC(=O)NCF + O (water) → NC(=O)CNC(=O)NCF	-23.0
NC(=O)CNC(=O)NCC(F)(F)F + O (water) → NC(=O)CNC(=O)O + NCC(F)(F)F	1.7
NC(=O)CNC(=O)NCC1CC1 + C (methane) → CC1CC1 (methylcyclopropane) + CNC(=O)NCC(N)=O	5.3
NC(=O)CNC(=O)NCCl + O (water) → N (ammonia) + O=C(O)CNC(=O)NCCl	2.2
NC(=O)CNC(=O)NC[N+](=O)[O-] + 3 [H][H] (hydrogen) → NCNC(=O)NCC(N)=O + 2 O (water)	-106.1
NC(=O)CNC(=O)NCc1ccccc1 + O (water) → N (ammonia) + O=C(O)CNC(=O)NCc1ccccc1	2.6
NCCNC(=O)NCC(=O)O → CNC(=O)NCCN + O=C=O (carbon dioxide)	-3.9
NCCNC(=O)NCC(N)=O + C (methane) → CCNC(=O)NCCN + NC=O (formamide)	11.6